Computed forces (±0.009 eV/Å), one bond to hydrogen stretched or pressed. Atoms in the order of the SMILES, hydrogens last

molecule                        bond    relaxed length (Å)  length (Å)  force on H, away from its neighbour (eV/Å)  energy above the relaxed shape (eV)
CC(=O)[C@@H](C[SiH3])C(=O)O     C4–H13  1.089               1.199       -2.621                                      0.159
O=CC/C(O)=C/c1ccc(C(F)(F)F)cc1  C8–H22  1.077               0.990       4.025                                       0.160
CP(C)C#CCOc1ccccc1              C1–H16  1.089               1.003       3.675                                       0.145